# Conformers of O=CCNS(=O)(=O)c1cccc(Cl)c1, computed (isolated molecules, atoms numbered as in the SMILES, hydrogens last, ±0.1 kcal/mol)

conformer: shape, energy above the lowest (kcal/mol)
- 1: O1-C2-C3-N4 4°; C2-C3-N4-S5 -151°; C3-N4-S5-O6 156°; N4-S5-C8-C9 -81°, 0.00
- 2: O1-C2-C3-N4 -5°; C2-C3-N4-S5 150°; C3-N4-S5-O6 -158°; N4-S5-C8-C9 73°, 0.02
- 3: O1-C2-C3-N4 -152°; C2-C3-N4-S5 70°; C3-N4-S5-O6 177°; N4-S5-C8-C9 -91°, 0.82
- 4: O1-C2-C3-N4 8°; C2-C3-N4-S5 -152°; C3-N4-S5-O6 89°; N4-S5-C8-C9 -107°, 1.71
- 5: O1-C2-C3-N4 -172°; C2-C3-N4-S5 69°; C3-N4-S5-O6 -158°; N4-S5-C8-C9 -102°, 2.00